# Acidities (calculated, isolated molecules, 298.15 K, ±0.5 kcal/mol)

## CC(=O)NCC(=O)Nc1cccc(C(=O)O)c1

ion formed: atom, deprotonation enthalpy (kcal/mol)
CC(=O)NCC(=O)[N-]c1cccc(C(=O)O)c1: N, 334.3
CC(=O)NCC(=O)Nc1cccc(C(=O)[O-])c1: O, 336.3
CC(=O)[N-]CC(=O)Nc1cccc(C(=O)O)c1: N, 339.0
CC(=O)N[CH-]C(=O)Nc1cccc(C(=O)O)c1: C, 353.7
[CH2-]C(=O)NCC(=O)Nc1cccc(C(=O)O)c1: C, 356.2

## CCCOc1cccc(N)c1

CCCOc1cccc([NH-])c1: N, 366.0

## CN(CC(C)(C)C)C(=O)CN

CN(CC(C)(C)C)C(=O)[CH-]N: C, 373.0
CN(CC(C)(C)C)C(=O)C[NH-]: N, 385.8

## CCCC(O)C(N)=O

CCCC(O)C([NH-])=O: N, 350.3
CCCC([O-])C(N)=O: O, 359.4
CCC[C-](O)C(N)=O: C, 374.5

## O=P(O)(O)OC[SiH3]

O=P([O-])(O)OC[SiH3]: O, 326.0

## COC(=O)C1CC(=O)N(Cl)C1

COC(=O)[C-]1CC(=O)N(Cl)C1: C, 354.7
COC(=O)C1[CH-]C(=O)N(Cl)C1: C, 358.6

## CN(C)c1c[nH]c2cc(C(=O)O)ccc12

CN(C)c1c[n-]c2cc(C(=O)O)ccc12: N, 341.8
CN(C)c1c[nH]c2cc(C(=O)[O-])ccc12: O, 342.4

## OCC=CCc1ccccc1

[O-]CC=CCc1ccccc1: O, 368.1